**Tautomers, calculated (gas phase, 298.15 K, machine-learned potential, ±2 kJ/mol)**

| tautomer A | tautomer B | ΔH (A to B) (kJ/mol) | ΔG (A to B) (kJ/mol) |
| --- | --- | --- | --- |
| C=C(O)c1cccc(CC(C)(C)C)c1 | CC(=O)c1cccc(CC(C)(C)C)c1 | -52 | -53 |
| CC(=O)OCC(=O)OC=C(N)O | CC(=O)OCC(=O)OCC(N)=O | -113 | -111 |
| CC(=O)OC=C(O)OC=C(N)O | CC(=O)OCC(=O)OCC(N)=O | -226 | -225 |
| C=C(O)OCC(=O)OC=C(N)O | CC(=O)OCC(=O)OCC(N)=O | -225 | -224 |
| C=C(O)OC=C(O)OCC(=N)O | CC(=O)OCC(=O)OCC(N)=O | -278 | -278 |
| CCC(C(O)=NCOC(C)=O)S(C)(=O)=O | CCC(C(=O)NCOC(C)=O)S(C)(=O)=O | -64 | -68 |
| CCC(=C(O)NCOC(C)=O)S(C)(=O)=O | CCC(C(=O)NCOC(C)=O)S(C)(=O)=O | -67 | -71 |
| C=C(O)OCNC(O)=C(CC)S(C)(=O)=O | CCC(C(=O)NCOC(C)=O)S(C)(=O)=O | -197 | -200 |
| C=C(O)OCN=C(O)C(CC)S(C)(=O)=O | CCC(C(=O)NCOC(C)=O)S(C)(=O)=O | -177 | -179 |
| N=C(C1CC1)C(O)OCS | NC(C(=O)OCS)C1CC1 | -76 | -76 |
| NC(=C1CC1)C(O)OCS | NC(C(=O)OCS)C1CC1 | -127 | -126 |
| NC(=C(O)OCS)C1CC1 | NC(C(=O)OCS)C1CC1 | -95 | -94 |
| [O-][N+](O)=C1CCCC1Cc1ccccc1 | O=[N+]([O-])C1CCCC1Cc1ccccc1 | -38 | -39 |
| C[Si](C)(C)C1C=CC(C=C(O)O)C=C1 | C[Si](C)(C)C1C=CC(CC(=O)O)C=C1 | -102 | -101 |
| CC(O)=C1CN1OC(F)(F)F | CC(=O)C1CN1OC(F)(F)F | -78 | -79 |
| C=C(O)C1CN1OC(F)(F)F | CC(=O)C1CN1OC(F)(F)F | -43 | -46 |
| C#CCC(O)=Nc1cccc(Br)c1 | C#CCC(=O)Nc1cccc(Br)c1 | -54 | -56 |
| C#CC=C(O)Nc1cccc(Br)c1 | C#CCC(=O)Nc1cccc(Br)c1 | -70 | -71 |
| C=CC1C=C(O)N([N+](=O)[O-])C1 | C=CC1CC(=O)N([N+](=O)[O-])C1 | -62 | -64 |
| CS(=O)(=O)c1ncc(Cl)[nH]1 | CS(=O)(=O)c1nc(Cl)c[nH]1 | -7 | -7 |